# Effects of one substituent, calculated (gas phase, 298.15 K, ±0.6 kcal/mol)

## Bond dissociation enthalpy

| substituent | molecule | product | bond dissociation enthalpy (kcal/mol) |
| --- | --- | --- | --- |
| cyclobutyl | COC(=O)CC(=N)OCC1CCC1 | COC(=O)CC(=N)[O] + [CH2]C1CCC1 | 80.4 |
| H | COC(=N)CC(=O)OC | [CH3] + COC(=O)CC(=N)[O] | 79.3 |
| chloro | COC(=O)CC(=N)OCCl | COC(=O)CC(=N)[O] + [CH2]Cl | 77.5 |
| 2-hydroxyethyl | COC(=O)CC(=N)OCCCO | COC(=O)CC(=N)[O] + [CH2]CCO | 83.9 |
| chloromethyl | COC(=O)CC(=N)OCCCl | COC(=O)CC(=N)[O] + [CH2]CCl | 80.1 |
| ethynyl | C#CCOC(=N)CC(=O)OC | C#C[CH2] + COC(=O)CC(=N)[O] | 66.8 |

| substituent | molecule | product | bond dissociation enthalpy (kcal/mol) |
| --- | --- | --- | --- |
| methylthio | CSc1ccc2c(C)c[nH]c2c1 | CSc1ccc2c(c1)[N]C=C2C + [H] | 87.9 |
| ethynyl | C#Cc1ccc2c(C)c[nH]c2c1 | C#Cc1ccc2c(c1)[N]C=C2C + [H] | 89.8 |
| H | Cc1c[nH]c2ccccc12 | CC1=C[N]c2ccccc21 + [H] | 89.8 |
| benzyl | Cc1c[nH]c2cc(Cc3ccccc3)ccc12 | CC1=C[N]c2cc(Cc3ccccc3)ccc21 + [H] | 89.4 |
| hydroxymethyl | Cc1c[nH]c2cc(CO)ccc12 | CC1=C[N]c2cc(CO)ccc21 + [H] | 89.7 |
| fluoro | Cc1c[nH]c2cc(F)ccc12 | CC1=C[N]c2cc(F)ccc21 + [H] | 89.5 |
| cyano | Cc1c[nH]c2cc(C#N)ccc12 | CC1=C[N]c2cc(C#N)ccc21 + [H] | 91.5 |
| tert-butyl | Cc1c[nH]c2cc(C(C)(C)C)ccc12 | CC1=C[N]c2cc(C(C)(C)C)ccc21 + [H] | 89.5 |
| methyl | Cc1ccc2c(C)c[nH]c2c1 | CC1=C[N]c2cc(C)ccc21 + [H] | 89.1 |
| cyclopropyl | Cc1c[nH]c2cc(C3CC3)ccc12 | CC1=C[N]c2cc(C3CC3)ccc21 + [H] | 88.5 |
| chloro | Cc1c[nH]c2cc(Cl)ccc12 | CC1=C[N]c2cc(Cl)ccc21 + [H] | 89.9 |
| formyl | Cc1c[nH]c2cc(C=O)ccc12 | CC1=C[N]c2cc(C=O)ccc21 + [H] | 91.4 |
| nitro | Cc1c[nH]c2cc([N+](=O)[O-])ccc12 | CC1=C[N]c2cc([N+](=O)[O-])ccc21 + [H] | 92.1 |
| phenyl | Cc1c[nH]c2cc(-c3ccccc3)ccc12 | CC1=C[N]c2cc(-c3ccccc3)ccc21 + [H] | 89.2 |
| dimethylamino | Cc1c[nH]c2cc(N(C)C)ccc12 | CC1=C[N]c2cc(N(C)C)ccc21 + [H] | 85.4 |
| vinyl | C=Cc1ccc2c(C)c[nH]c2c1 | C=Cc1ccc2c(c1)[N]C=C2C + [H] | 88.5 |
| acetamido | CC(=O)Nc1ccc2c(C)c[nH]c2c1 | CC(=O)Nc1ccc2c(c1)[N]C=C2C + [H] | 89.1 |
| carboxy | Cc1c[nH]c2cc(C(=O)O)ccc12 | CC1=C[N]c2cc(C(=O)O)ccc21 + [H] | 91.4 |
| methoxy | COc1ccc2c(C)c[nH]c2c1 | COc1ccc2c(c1)[N]C=C2C + [H] | 87.9 |
| hydroxy | Cc1c[nH]c2cc(O)ccc12 | CC1=C[N]c2cc(O)ccc21 + [H] | 87.9 |

## Loss of hydrogen from the alcohol

| substituent | molecule | product | reaction enthalpy (kcal/mol) |
| --- | --- | --- | --- |
| fluoro | O=C(CC(O)CF)OO | O=C(CF)CC(=O)OO + [H][H] | 19.6 |
| methylthio | CSCC(O)CC(=O)OO | CSCC(=O)CC(=O)OO + [H][H] | 17.7 |
| H | CC(O)CC(=O)OO | CC(=O)CC(=O)OO + [H][H] | 18.3 |
| cyano | N#CCC(O)CC(=O)OO | N#CCC(=O)CC(=O)OO + [H][H] | 21.0 |
| ethynyl | C#CCC(O)CC(=O)OO | C#CCC(=O)CC(=O)OO + [H][H] | 18.7 |
| chloro | O=C(CC(O)CCl)OO | O=C(CCl)CC(=O)OO + [H][H] | 21.2 |
| carbamoyl | NC(=O)CC(O)CC(=O)OO | NC(=O)CC(=O)CC(=O)OO + [H][H] | 20.3 |
| cyclopropyl | O=C(CC(O)CC1CC1)OO | O=C(CC(=O)OO)CC1CC1 + [H][H] | 18.3 |